**Conformers (computed, isolated molecules, atoms numbered as in the SMILES, hydrogens last, from a machine-learned potential, ±0.4 kJ/mol)**

**C#Cc1csc(Cc2ccccc2)n1**

{"conformer": "1", "shape": "S5-C6-C7-C8 -83°; C6-C7-C8-C9 121°", "energy_above_the_lowest_kj_per_mol": 0.0}
{"conformer": "2", "shape": "S5-C6-C7-C8 -71°; C6-C7-C8-C9 118°", "energy_above_the_lowest_kj_per_mol": 0.1}
{"conformer": "3", "shape": "S5-C6-C7-C8 -57°; C6-C7-C8-C9 121°", "energy_above_the_lowest_kj_per_mol": 0.4}

**C#Cc1csc(NC(C)=O)n1**

{"conformer": "1", "shape": "S5-C6-N7-C8 1°; C6-N7-C8-C9 178°", "energy_above_the_lowest_kj_per_mol": 0.0}
{"conformer": "2", "shape": "S5-C6-N7-C8 179°; C6-N7-C8-C9 1°", "energy_above_the_lowest_kj_per_mol": 19.1}
{"conformer": "3", "shape": "S5-C6-N7-C8 0°; C6-N7-C8-C9 0°", "energy_above_the_lowest_kj_per_mol": 21.8}

17
C#Cc1csc(NC(C)=O)n1 conformer 1, 0.0 kJ/mol
C -0.8694 4.0766 -2.2678
C -0.8886 3.0979 -1.5630
C -0.9272 1.9464 -0.7240
C -1.9295 1.6556 0.1553
S -1.6080 0.1830 0.9761
C -0.1402 0.0664 0.0720
N 0.7556 -0.9788 0.2117
C 0.5836 -2.0406 1.0606
C 1.6640 -3.0854 1.0062
O -0.3934 -2.1233 1.7786
N 0.1022 1.0273 -0.7677
H -0.8464 4.9374 -2.8883
H -2.8200 2.2279 0.3477
H 1.5706 -0.9179 -0.3753
H 1.3741 -3.8509 0.2873
H 2.6252 -2.6735 0.7067
H 1.7473 -3.5481 1.9841

17
C#Cc1csc(NC(C)=O)n1 conformer 2, 19.1 kJ/mol
C 2.7757 2.4744 1.3035
C 1.8257 2.0947 0.6646
C 0.7034 1.6570 -0.0957
C 0.0270 2.4338 -0.9885
S -1.2564 1.5376 -1.6915
C -0.7820 0.1691 -0.7222
N -1.5019 -0.9997 -0.8403
C -1.3405 -2.2322 -0.2046
C -0.2354 -2.3860 0.7928
O -2.1120 -3.1188 -0.4971
N 0.2368 0.3622 0.0528
H 3.6100 2.8045 1.8708
H 0.2177 3.4581 -1.2546
H -2.2715 -1.0050 -1.4908
H -0.3440 -1.6628 1.5975
H -0.2803 -3.4002 1.1739
H 0.7277 -2.1868 0.3292

17
C#Cc1csc(NC(C)=O)n1 conformer 3, 21.8 kJ/mol
C 2.2042 3.8128 -1.4823
C 1.6821 2.8674 -0.9460
C 1.0682 1.7550 -0.3013
C 1.1105 1.5208 1.0408
S 0.2525 0.0832 1.4148
C -0.1071 -0.1047 -0.2760
N -0.8373 -1.1330 -0.8362
C -1.4638 -2.2482 -0.3072
C -1.4000 -2.4710 1.1760
O -2.0410 -3.0025 -1.0600
N 0.3726 0.8251 -1.0466
H 2.6606 4.6425 -1.9622
H 1.5904 2.1050 1.8055
H -0.9266 -1.0545 -1.8394
H -1.8497 -1.6384 1.7159
H -1.9467 -3.3816 1.3935
H -0.3687 -2.5779 1.5105

**C#Cc1csc(O)n1**

{"conformer": "1", "shape": "S5-C6-O7-H11 -180°", "energy_above_the_lowest_kj_per_mol": 0.0}
{"conformer": "2", "shape": "S5-C6-O7-H11 1°", "energy_above_the_lowest_kj_per_mol": 17.5}

11
C#Cc1csc(O)n1 conformer 1, 0.0 kJ/mol
C 1.6244 -2.5001 -0.3284
C 0.9985 -1.4701 -0.2818
C 0.2650 -0.2500 -0.2444
C 0.2236 0.6566 -1.2618
S -0.7701 1.9916 -0.8267
C -1.0501 1.2194 0.6938
O -1.8380 1.8278 1.5872
N -0.4726 0.0819 0.8823
H 2.1737 -3.4077 -0.3628
H 0.7161 0.6007 -2.2162
H -1.8707 1.2501 2.3587

11
C#Cc1csc(O)n1 conformer 2, 17.5 kJ/mol
C -2.4951 -1.5488 -0.9958
C -1.5173 -0.9310 -0.6544
C -0.3596 -0.1941 -0.2718
C 0.3932 0.5464 -1.1351
S 1.6971 1.2785 -0.2895
C 1.1161 0.5219 1.1683
O 1.7277 0.6793 2.3516
N 0.0612 -0.2032 1.0472
H -3.3573 -2.0953 -1.2865
H 0.2455 0.6891 -2.1907
H 2.4885 1.2572 2.2569

**C#Cc1nc(C(C)(C)C)cs1**

{"conformer": "1", "shape": "N4-C5-C6-C7 -180°", "energy_above_the_lowest_kj_per_mol": 0.0}
{"conformer": "2", "shape": "N4-C5-C6-C7 -1°", "energy_above_the_lowest_kj_per_mol": 8.7}

**C#Cc1nc(C(C)=O)cs1**

{"conformer": "1", "shape": "N4-C5-C6-C7 0°", "energy_above_the_lowest_kj_per_mol": 0.0}
{"conformer": "2", "shape": "N4-C5-C6-C7 -180°", "energy_above_the_lowest_kj_per_mol": 17.7}

15
C#Cc1nc(C(C)=O)cs1 conformer 1, 0.0 kJ/mol
C 3.9428 -0.1009 -0.9840
C 2.8542 -0.2385 -0.4838
C 1.5933 -0.4332 0.1394
N 0.4690 0.0958 -0.2654
C -0.5593 -0.2919 0.5523
C -1.9496 0.1792 0.3058
C -2.1628 1.0902 -0.8672
O -2.8470 -0.1761 1.0420
C -0.2156 -1.1216 1.5864
S 1.4524 -1.4361 1.5468
H 4.8944 0.0307 -1.4364
H -3.2138 1.3521 -0.9288
H -1.8345 0.5991 -1.7822
H -1.5498 1.9838 -0.7574
H -0.8737 -1.5327 2.3324

15
C#Cc1nc(C(C)=O)cs1 conformer 2, 17.7 kJ/mol
C -3.1342 2.8377 -1.3879
C -2.3691 2.0061 -0.9677
C -1.5109 0.9992 -0.4505
N -0.2134 0.9947 -0.5642
C 0.3151 -0.1154 0.0420
C 1.7906 -0.3331 0.0370
C 2.2997 -1.5790 0.7182
O 2.5351 0.4590 -0.4923
C -0.5992 -0.9579 0.6204
S -2.1766 -0.3568 0.4085
H -3.7899 3.5824 -1.7660
H 3.3817 -1.6002 0.6434
H 2.0052 -1.5885 1.7676
H 1.8829 -2.4686 0.2461
H -0.4168 -1.8797 1.1453

**C#Cc1nc(C2CC2)cs1**

{"conformer": "1", "shape": "N4-C5-C6-C7 145°", "energy_above_the_lowest_kj_per_mol": 0.0}
{"conformer": "2", "shape": "N4-C5-C6-C7 -40°", "energy_above_the_lowest_kj_per_mol": 4.3}

17
C#Cc1nc(C2CC2)cs1 conformer 1, 0.0 kJ/mol
C -4.6211 -0.9957 -0.1469
C -3.4223 -0.8762 -0.2077
C -2.0093 -0.7746 -0.3079
N -1.2887 0.1573 0.2631
C 0.0415 -0.0143 -0.0193
C 1.0093 0.9462 0.5440
C 2.3755 0.4753 0.9751
C 2.2355 1.3320 -0.2443
C 0.3251 -1.0936 -0.8165
S -1.1076 -1.9221 -1.2282
H -5.6769 -1.0857 -0.0842
H 0.5440 1.7167 1.1391
H 2.5929 -0.5735 0.8364
H 2.7972 0.9172 1.8644
H 2.3576 0.8636 -1.2099
H 2.5618 2.3589 -0.1885
H 1.2852 -1.4316 -1.1687

17
C#Cc1nc(C2CC2)cs1 conformer 2, 4.3 kJ/mol
C 4.1535 0.3154 -1.6769
C 2.9844 0.1044 -1.4679
C 1.6089 -0.1790 -1.2563
N 0.8475 0.4371 -0.3883
C -0.4287 -0.0657 -0.4178
C -1.4750 0.4926 0.4728
C -1.1105 0.8582 1.8792
C -1.9851 -0.3355 1.6257
C -0.6258 -1.0756 -1.3221
S 0.8143 -1.4122 -2.1694
H 5.1828 0.5126 -1.8468
H -2.2018 1.1250 -0.0187
H -0.0866 0.6816 2.1695
H -1.5635 1.7416 2.3007
H -1.5471 -1.3135 1.7565
H -3.0335 -0.2643 1.8703
H -1.5339 -1.6226 -1.5105